Computed bond dissociation enthalpies (gas phase, 298.15 K, ±0.02 eV):

NC1COC(N)C1:

| bond | radicals formed | bond dissociation enthalpy (eV) |
| --- | --- | --- |
| N-H | [NH]C1CC(N)CO1 + [H] (hydrogen atom) | 4.464 |
| N-H | [NH]C1COC(N)C1 + [H] (hydrogen atom) | 4.377 |
| C-H | NC1[CH]C(N)OC1 + [H] (hydrogen atom) | 4.341 |
| C-H | N[C]1CC(N)CO1 + [H] (hydrogen atom) | 4.090 |
| C-H | NC1[CH]OC(N)C1 + [H] (hydrogen atom) | 4.040 |
| C-H | N[C]1COC(N)C1 + [H] (hydrogen atom) | 4.026 |
| C-N | NC1C[CH]OC1 + [NH2] (amino radical) | 3.830 |
| C-N | [NH2] (amino radical) + NC1C[CH]CO1 | 3.714 |

NC1COC(N[N+](=O)[O-])C1:

| bond | radicals formed | bond dissociation enthalpy (eV) |
| --- | --- | --- |
| N-H | NC1COC([N][N+](=O)[O-])C1 + [H] (hydrogen atom) | 4.515 |
| C-H | NC1[CH]C(N[N+](=O)[O-])OC1 + [H] (hydrogen atom) | 4.468 |
| N-H | [NH]C1COC(N[N+](=O)[O-])C1 + [H] (hydrogen atom) | 4.425 |
| C-H | NC1CO[C](N[N+](=O)[O-])C1 + [H] (hydrogen atom) | 4.137 |
| C-H | N[C]1COC(N[N+](=O)[O-])C1 + [H] (hydrogen atom) | 4.114 |
| C-H | NC1[CH]OC(N[N+](=O)[O-])C1 + [H] (hydrogen atom) | 4.102 |
| C-N | NC1C[CH]OC1 + [NH][N+](=O)[O-] | 4.026 |
| C-N | [NH2] (amino radical) + O=[N+]([O-])NC1C[CH]CO1 | 3.829 |
| N-N | [NH]C1CC(N)CO1 + O=[N+][O-] | 2.293 |

NC1COC(P(=O)(O)O)C1:

| bond | radicals formed | bond dissociation enthalpy (eV) |
| --- | --- | --- |
| O-P | NC1COC([P](=O)O)C1 + [OH] (hydroxyl radical) | 5.243 |
| O-H | NC1COC(P([O])(=O)O)C1 + [H] (hydrogen atom) | 4.961 |
| N-H | [NH]C1COC(P(=O)(O)O)C1 + [H] (hydrogen atom) | 4.458 |
| C-H | NC1[CH]C(P(=O)(O)O)OC1 + [H] (hydrogen atom) | 4.297 |
| C-H | N[C]1COC(P(=O)(O)O)C1 + [H] (hydrogen atom) | 4.153 |
| C-H | NC1[CH]OC(P(=O)(O)O)C1 + [H] (hydrogen atom) | 4.047 |
| C-H | NC1CO[C](P(=O)(O)O)C1 + [H] (hydrogen atom) | 4.029 |
| C-N | [NH2] (amino radical) + O=P(O)(O)C1C[CH]CO1 | 3.918 |
| C-P | NC1C[CH]OC1 + O=[P](O)O | 3.834 |

NCC1CC(C(F)(F)F)CO1:

| bond | radicals formed | bond dissociation enthalpy (eV) |
| --- | --- | --- |
| C-F | NCC1CC([C](F)F)CO1 + [F] (fluorine atom) | 5.534 |
| N-H | [NH]CC1CC(C(F)(F)F)CO1 + [H] (hydrogen atom) | 4.382 |
| C-H | NCC1[CH]C(C(F)(F)F)CO1 + [H] (hydrogen atom) | 4.334 |
| C-H | NCC1C[C](C(F)(F)F)CO1 + [H] (hydrogen atom) | 4.310 |
| C-C | NCC1C[CH]CO1 + F[C](F)F | 4.300 |
| C-H | NC[C]1CC(C(F)(F)F)CO1 + [H] (hydrogen atom) | 4.110 |
| C-H | NCC1CC(C(F)(F)F)[CH]O1 + [H] (hydrogen atom) | 4.088 |
| C-H | N[CH]C1CC(C(F)(F)F)CO1 + [H] (hydrogen atom) | 3.990 |
| C-N | [NH2] (amino radical) + [CH2]C1CC(C(F)(F)F)CO1 | 3.800 |
| C-C | [CH2]N + FC(F)(F)C1C[CH]OC1 | 3.500 |